# Geometry, computed (isolated molecules, Å, at the energy minimum)

23
C7H12N2O2
H -0.18 -0.58 2.85
C -2.00 0.67 -2.10
C 2.94 -0.04 1.07
H -2.98 0.31 -2.39
H 0.49 0.51 -1.10
H 3.05 -0.96 0.50
N -0.60 -0.14 2.04
H -2.35 0.15 -0.06
N 0.79 -2.71 0.19
C -1.57 -0.01 -0.80
H -0.37 1.58 0.00
C 1.60 0.47 1.36
O 2.35 -0.21 2.36
H -2.06 1.75 -1.95
H -1.49 -1.09 -0.97
H -1.45 -0.64 1.83
C 0.61 -1.61 0.52
H 3.77 0.65 1.04
C -0.24 0.54 -0.30
O -1.06 0.48 -3.14
C 0.33 -0.21 0.91
H 1.47 1.53 1.55
H -1.06 -0.45 -3.38
SMILES: N#C[C@](N)(CCCO)[C@@H]1CO1

17
C5H6ClF3N2
C 0.34 0.12 -0.41
H -0.20 -1.72 -1.08
H 0.48 -0.94 1.43
C -0.15 -0.15 1.03
F 2.55 0.23 0.42
H 0.81 -0.92 -2.10
C -0.63 1.01 -1.10
H 0.02 0.75 1.62
H -2.26 0.21 0.68
H -1.87 -0.55 2.23
C -1.61 -0.51 1.18
Cl -2.02 -2.12 0.51
N 0.60 -1.10 -1.12
F 1.50 2.10 0.21
C 1.67 0.89 -0.32
N -1.43 1.64 -1.64
F 2.20 1.05 -1.54
SMILES: N#C[C@](N)(CCCl)C(F)(F)F

18
C5H8ClN3O
H 0.96 2.01 1.27
C -0.93 0.29 -1.58
C 0.04 0.42 -0.46
H 1.78 0.79 -1.45
Cl 0.31 -3.56 0.59
H -0.37 2.12 2.40
O -1.86 0.64 1.00
C -0.72 0.97 0.77
N 0.03 1.77 1.55
C -0.48 -1.99 0.26
H -1.18 -2.15 -0.56
H 0.84 2.11 -1.27
H 1.29 -0.85 0.72
H -1.03 -1.71 1.15
N -1.60 0.20 -2.51
H 1.15 -1.34 -0.97
C 0.59 -0.98 -0.10
N 1.17 1.27 -0.81
SMILES: N#C[C@](N)(CCCl)C(N)=O

24
C10H10Cl2N2
C 0.67 1.51 -2.65
H -2.13 0.36 1.97
C -0.04 -1.09 0.70
C -1.35 -1.78 0.59
C 0.19 -0.20 -0.52
H -1.01 1.52 1.22
C 1.70 1.21 -1.76
Cl 0.98 2.58 -3.97
H 2.68 1.64 -1.91
C -0.83 0.11 -1.42
C 1.45 0.35 -0.70
C -1.13 0.80 2.02
C -0.59 0.97 -2.48
H -1.38 1.21 -3.19
Cl -1.05 1.71 3.56
H -1.82 -0.32 -1.30
H 0.92 -2.65 1.61
H 1.09 -2.64 -0.02
H 0.93 0.21 2.08
N -2.36 -2.35 0.53
N 1.06 -2.05 0.81
H -0.17 -0.93 2.84
H 2.25 0.10 -0.01
C -0.05 -0.26 1.99
SMILES: N#C[C@](N)(CCCl)c1ccc(Cl)cc1

21
C8H9ClN2O
C -2.60 -0.69 -0.35
O -1.34 -1.01 0.07
H 1.97 0.88 -1.59
C -1.53 1.22 0.06
H -1.28 2.26 0.16
H 1.16 -1.76 -0.27
H -3.66 1.17 -0.67
C -2.77 0.65 -0.38
C 1.26 1.40 0.94
C 1.55 -0.13 -1.60
Cl 2.55 -1.10 -2.71
C 0.71 0.03 0.80
H 0.55 -0.10 -2.02
C -0.71 0.17 0.31
N 1.67 2.47 1.03
H 2.58 -0.81 0.17
C 1.56 -0.75 -0.22
N 0.84 -0.64 2.09
H 0.28 -0.16 2.78
H -3.24 -1.52 -0.59
H 0.45 -1.58 2.00
SMILES: N#C[C@](N)(CCCl)c1ccco1

20
C6H10N2O2
C 1.52 0.72 0.61
C 0.77 0.01 -1.58
N 2.44 1.05 1.23
C -0.37 -1.00 1.95
H -1.28 0.11 3.29
C 0.31 0.30 -0.16
C -0.15 0.12 -2.71
H -1.16 0.44 -2.52
O 0.85 1.13 -2.46
N -0.71 1.33 -0.19
H -1.21 -1.17 -0.02
H -0.75 -1.97 2.27
H -0.33 2.19 -0.57
H 1.61 -0.67 -1.65
H -1.07 1.48 0.74
H 0.60 -0.84 2.42
H 0.03 -0.48 -3.59
H 0.42 -1.82 0.17
O -1.28 0.04 2.33
C -0.24 -0.99 0.45
SMILES: N#C[C@](N)(CCO)[C@H]1CO1